## Calculated geometry and vibrations (gas phase, Å, at the energy minimum)

### OCc1ccc2cc(S)oc2c1, C9H8O2S

20
C9H8O2S
O -0.4913 2.0763 -3.1861
C 0.1303 2.2891 -1.9271
C -0.1043 1.1590 -0.9607
C -1.4221 0.7321 -0.7052
C -1.6962 -0.2974 0.1766
C -0.6232 -0.9217 0.8238
C -0.4757 -1.9778 1.7888
C 0.8562 -2.0999 2.0096
S 1.7301 -3.2606 2.9653
O 1.5865 -1.2065 1.2621
C 0.6729 -0.4834 0.5524
C 0.9693 0.5464 -0.3274
H -0.1839 1.2329 -3.5251
H 1.2047 2.4555 -2.0424
H -0.3089 3.2099 -1.5458
H -2.2307 1.2279 -1.2244
H -2.7143 -0.6085 0.3627
H -1.2427 -2.5588 2.2690
H 2.3541 -2.3683 3.7456
H 1.9892 0.8537 -0.5118

Harmonic vibrations (cm^-1): 33, 84, 133, 161, 171, 248, 281, 285, 340, 356, 423, 449, 468, 562, 617, 628, 670, 760, 775, 815, 834, 845, 882, 929, 961, 963, 975, 988, 1070, 1102, 1139, 1164, 1200, 1209, 1265, 1299, 1322, 1358, 1388, 1421, 1461, 1514, 1529, 1576, 1632, 1668, 2684, 3025, 3094, 3188, 3198, 3203, 3267, 3833
Zero-point energy: 93.6 kcal/mol
Entropy at 298.15 K (vibrations below 60 cm^-1 counted as 60): 427.6 J/(mol K)
Rotational constants (GHz): 2.854, 0.379, 0.343

### OCc1ccc2ccoc2c1, C9H8O2

19
C9H8O2
O 1.9337 -0.7272 2.8854
C 2.2489 -0.3504 1.5519
C 1.0317 -0.2599 0.6718
C 0.1731 -1.3719 0.5668
C -0.9630 -1.3429 -0.2213
C -1.2524 -0.1700 -0.9288
C -2.2926 0.2657 -1.8248
C -1.9804 1.5365 -2.1599
O -0.8279 1.9666 -1.5601
C -0.3876 0.9178 -0.8095
C 0.7535 0.9111 -0.0208
H 1.2558 -0.1275 3.2043
H 2.9238 -1.1251 1.1902
H 2.7887 0.6001 1.5307
H 0.4171 -2.2620 1.1304
H -1.6086 -2.2069 -0.2899
H -3.1479 -0.2883 -2.1683
H -2.4608 2.2558 -2.7974
H 1.3951 1.7786 0.0495

Harmonic vibrations (cm^-1): 37, 113, 213, 241, 267, 331, 372, 424, 435, 535, 596, 603, 671, 747, 763, 782, 801, 838, 876, 883, 905, 948, 974, 988, 1059, 1068, 1125, 1151, 1179, 1204, 1221, 1290, 1304, 1336, 1370, 1392, 1423, 1472, 1516, 1529, 1573, 1632, 1670, 3024, 3093, 3186, 3196, 3202, 3261, 3288, 3832
Zero-point energy: 94.3 kcal/mol
Entropy at 298.15 K (vibrations below 60 cm^-1 counted as 60): 385.7 J/(mol K)
Rotational constants (GHz): 3.160, 0.701, 0.593

### Oc1cc2ccc(C3CC3)cc2o1, C11H10O2

23
C11H10O2
O 3.7110 3.1308 -1.1232
C 2.5633 2.4706 -0.9472
C 1.3056 2.7694 -1.3338
C 0.5011 1.6713 -0.8522
C -0.8494 1.3245 -0.8925
C -1.2517 0.1389 -0.2936
C -0.3473 -0.7226 0.3506
C -0.7930 -1.9890 0.9835
C -2.1328 -2.0817 1.6690
C -1.9070 -2.8040 0.3763
C 1.0051 -0.3831 0.3963
C 1.3789 0.8001 -0.2067
O 2.6620 1.2960 -0.2652
H 4.4161 2.6224 -0.7128
H 1.0017 3.6430 -1.8794
H -1.5726 1.9625 -1.3805
H -2.3001 -0.1267 -0.3282
H 0.0056 -2.5566 1.4405
H -2.7497 -1.1956 1.6536
H -2.1924 -2.6650 2.5749
H -1.8136 -3.8788 0.4016
H -2.3706 -2.4059 -0.5139
H 1.7299 -1.0204 0.8827

Harmonic vibrations (cm^-1): 47, 109, 157, 163, 221, 261, 270, 331, 348, 412, 453, 482, 528, 595, 640, 665, 695, 731, 749, 771, 796, 828, 830, 849, 867, 904, 930, 960, 963, 995, 1051, 1060, 1073, 1130, 1132, 1156, 1170, 1206, 1219, 1223, 1239, 1293, 1320, 1371, 1403, 1412, 1476, 1477, 1512, 1542, 1630, 1676, 1710, 3144, 3148, 3169, 3176, 3198, 3199, 3230, 3244, 3280, 3834
Zero-point energy: 115.3 kcal/mol
Entropy at 298.15 K (vibrations below 60 cm^-1 counted as 60): 419.9 J/(mol K)
Rotational constants (GHz): 2.847, 0.411, 0.369

### Oc1cc2ccc(Cl)cc2o1, C8H5ClO2

16
C8H5ClO2
O -1.2495 1.7670 2.8763
C -0.9003 1.1533 1.7453
C -1.5364 1.0619 0.5586
C -0.6621 0.2676 -0.2698
C -0.6886 -0.2077 -1.5805
C 0.3770 -0.9725 -2.0382
C 1.4557 -1.2607 -1.1997
Cl 2.7606 -2.2234 -1.8103
C 1.5197 -0.8034 0.1107
C 0.4432 -0.0472 0.5255
O 0.2965 0.5023 1.7758
H -0.5469 1.6404 3.5205
H -2.4876 1.4965 0.3149
H -1.5197 0.0096 -2.2357
H 0.3831 -1.3546 -3.0479
H 2.3552 -1.0292 0.7546

Harmonic vibrations (cm^-1): 100, 184, 204, 234, 286, 341, 367, 371, 435, 520, 547, 604, 665, 689, 716, 746, 770, 828, 852, 870, 928, 959, 990, 1082, 1138, 1155, 1215, 1221, 1263, 1302, 1367, 1409, 1466, 1505, 1630, 1661, 1711, 3199, 3217, 3228, 3283, 3830
Zero-point energy: 70.2 kcal/mol
Entropy at 298.15 K (vibrations below 60 cm^-1 counted as 60): 382.7 J/(mol K)
Rotational constants (GHz): 3.047, 0.524, 0.447